Electron affinities of radicals (calculated, gas phase, 298.15 K, ±0.5 kcal/mol):

radical: anion; electron affinity (kcal/mol)
N#Cc1ccccc1[S]: N#Cc1ccccc1[S-]; 67.9
CCC1CC[C]1C=O: CCC1CC[C-]1C=O; 37.9
[NH]c1ncc(S)cn1: [NH-]c1ncc(S)cn1; 61.4
Nc1ncc([S])cn1: Nc1ncc([S-])cn1; 56.3
O=C1[CH]CC(F)CC1Cc1ccccc1: O=C1[CH-]CC(F)CC1Cc1ccccc1; 48.6
O=C1CCC(F)C[C]1Cc1ccccc1: O=C1CCC(F)C[C-]1Cc1ccccc1; 47.0
[C]#CN(C(=O)O)C(F)F: [C-]#CN(C(=O)O)C(F)F; 87.7
C#CN(C([O])=O)C(F)F: C#CN(C(=O)[O-])C(F)F; 103.3
COC(=O)[C]1CCC(S)C1: COC(=O)[C-]1CCC(S)C1; 36.2
COC(=O)C1CCC([S])C1: COC(=O)C1CCC([S-])C1; 52.6